**Geometry (computed, isolated molecules, Å, at the energy minimum)**

CC(=O)O[C@@H]1C(=O)N[C@@H]1S(C)(=O)=O, C6H9NO5S:

22
C6H9NO5S
C -1.736 -2.473 -0.666
C -1.256 -1.684 0.506
O -0.953 -2.104 1.585
O -1.175 -0.351 0.186
C -0.572 0.440 1.170
C -0.695 1.967 0.975
O -1.582 2.751 0.816
N 0.675 2.095 1.082
C 0.962 0.677 1.081
S 1.798 0.111 -0.407
C 0.935 0.869 -1.748
O 3.114 0.678 -0.355
O 1.622 -1.310 -0.484
H -2.051 -3.455 -0.334
H -0.901 -2.574 -1.359
H -2.546 -1.955 -1.172
H -0.865 0.125 2.168
H 1.285 2.895 1.112
H 1.570 0.294 1.900
H 1.013 1.949 -1.668
H 1.458 0.518 -2.636
H -0.098 0.537 -1.751

Rotational constants (GHz): 0.877, 0.719, 0.492

CC(=O)O[C@@H]1C(=O)N[C@H]1S(C)(=O)=O, C6H9NO5S:

22
C6H9NO5S
C -0.485 2.188 2.696
C 0.009 1.258 1.635
O 0.659 0.259 1.808
O -0.366 1.673 0.405
C 0.146 0.895 -0.657
C -0.452 1.325 -2.015
O -0.421 2.310 -2.688
N -1.067 0.101 -2.152
C -0.557 -0.461 -0.917
S 0.530 -1.847 -1.285
C 0.919 -2.537 0.284
O 1.725 -1.317 -1.872
O -0.278 -2.779 -2.020
H -1.544 2.387 2.553
H -0.303 1.751 3.670
H 0.043 3.135 2.610
H 1.230 0.833 -0.634
H -1.482 -0.360 -2.947
H -1.307 -0.768 -0.189
H 1.578 -3.377 0.071
H 0.005 -2.884 0.758
H 1.418 -1.786 0.888

Rotational constants (GHz): 0.984, 0.589, 0.415

CC(C)c1ccc2ccc(/C=N\c3ccccc3)cc2c1, C20H19N:

40
C20H19N
C -1.661 1.661 -5.148
C -1.919 2.108 -3.710
C -3.413 2.328 -3.474
C -1.343 1.126 -2.718
C -1.835 -0.204 -2.659
C -1.333 -1.108 -1.761
C -0.304 -0.740 -0.862
C 0.242 -1.647 0.080
C 1.225 -1.259 0.950
C 1.733 0.068 0.909
C 2.809 0.560 1.795
N 3.136 0.206 2.976
C 2.371 -0.726 3.704
C 2.975 -1.900 4.154
C 2.244 -2.813 4.903
C 0.921 -2.548 5.243
C 0.333 -1.357 4.828
C 1.051 -0.449 4.061
C 1.240 0.949 -0.029
C 0.203 0.581 -0.918
C -0.338 1.493 -1.858
H -2.058 2.393 -5.852
H -0.596 1.541 -5.338
H -2.149 0.707 -5.351
H -1.407 3.060 -3.553
H -3.970 1.403 -3.625
H -3.803 3.069 -4.171
H -3.604 2.674 -2.459
H -2.623 -0.509 -3.336
H -1.719 -2.119 -1.729
H -0.133 -2.662 0.105
H 1.627 -1.966 1.659
H 3.410 1.358 1.363
H 4.009 -2.089 3.901
H 2.713 -3.730 5.233
H 0.358 -3.255 5.835
H -0.690 -1.135 5.098
H 0.597 0.475 3.729
H 1.645 1.953 -0.086
H 0.053 2.503 -1.887

Rotational constants (GHz): 0.913, 0.127, 0.122

CC(=O)[C@@H](CN)c1cnsc1, C7H10N2OS:

21
C7H10N2OS
C 0.999 -1.894 1.183
C 0.474 -0.485 1.201
O 0.776 0.307 2.068
C -0.451 -0.088 0.056
C -1.294 1.128 0.425
N -2.130 0.819 1.580
C 0.389 0.164 -1.166
C 0.175 -0.419 -2.443
N 1.000 -0.066 -3.409
S 2.093 1.002 -2.807
C 1.471 1.009 -1.230
H 1.333 -2.166 0.182
H 0.186 -2.570 1.452
H 1.809 -2.001 1.897
H -1.119 -0.930 -0.143
H -0.625 1.979 0.581
H -1.938 1.364 -0.421
H -1.570 0.871 2.421
H -2.866 1.505 1.674
H -0.615 -1.123 -2.667
H 1.901 1.596 -0.433

Rotational constants (GHz): 1.699, 0.595, 0.541

CCO/C=C\CC(C)=O, C7H12O2:

21
C7H12O2
C -0.326 1.060 -2.960
C -1.284 0.423 -1.986
O -0.603 0.253 -0.745
C -1.343 -0.369 0.212
C -1.010 -0.324 1.502
C 0.178 0.422 2.035
C 1.307 -0.552 2.325
C 2.096 -1.032 1.135
O 1.545 -0.926 3.452
H 0.011 2.024 -2.586
H -0.819 1.212 -3.919
H 0.543 0.423 -3.112
H -2.162 1.055 -1.831
H -1.623 -0.551 -2.348
H -2.207 -0.920 -0.142
H -1.616 -0.891 2.194
H 0.506 1.150 1.293
H -0.072 0.928 2.965
H 2.694 -1.896 1.408
H 2.754 -0.226 0.807
H 1.433 -1.263 0.302

Rotational constants (GHz): 3.423, 0.734, 0.650

FC[C@@H]1CC[C@@H]1C(F)F, C6H9F3:

18
C6H9F3
F 0.053 1.542 -1.425
C 0.358 1.752 -0.079
C 0.636 0.443 0.610
C 1.608 -0.488 -0.159
C 0.401 -1.341 -0.612
C -0.452 -0.657 0.477
C -1.848 -0.256 0.117
F -2.635 -1.363 0.026
F -2.377 0.525 1.107
H -0.489 2.272 0.367
H 1.238 2.394 -0.048
H 0.916 0.677 1.638
H 2.200 -0.022 -0.943
H 2.266 -1.030 0.515
H 0.497 -2.420 -0.547
H 0.066 -1.066 -1.610
H -0.507 -1.255 1.386
H -1.931 0.292 -0.820

Rotational constants (GHz): 2.268, 1.278, 1.045